**Computed isomers (gas phase, 298.15 K, from a machine-learned potential, ±0.8 kJ/mol)**

C5H8O2S:

| isomer | relative enthalpy (kJ/mol) |
| --- | --- |
| O=C(/C=C/CO)CS | 0.0 |
| O=C(/C=C\CO)CS | 2.8 |

C5H11NO3S:

| isomer | relative enthalpy (kJ/mol) |
| --- | --- |
| CC[C@H](N[S@@](C)=O)C(=O)O | 0.0 |
| CC[C@H](N[S@](C)=O)C(=O)O | 4.3 |

C5H4F3NO:

| isomer | relative enthalpy (kJ/mol) |
| --- | --- |
| C#C[C@H]1C[N@]1OC(F)(F)F | 0.0 |
| C#C[C@H]1C[N@@]1OC(F)(F)F | 3.8 |